Reaction thermochemistry (computed, isolated molecules, 298.15 K, ±0.03 eV)

| reaction | type | ΔH (eV) |
| --- | --- | --- |
| COc1cccc(NCC(=O)O)c1 + O[N+](=O)[O-] = COc1cccc(NCC(=O)O)c1[N+](=O)[O-] + O | nitration of the aromatic ring with nitric acid | -1.087 |
| COc1cccc(NCC(=O)O)c1 + ClCl = COc1ccc(Cl)c(NCC(=O)O)c1 + Cl | chlorination of the aromatic ring | -1.296 |
| COc1cccc(NCC(N)=O)c1 + C = CC(N)=O + CNc1cccc(OC)c1 | exchange of groups with methane | 0.254 |
| COc1cccc(NCC(N)=O)c1 + C = CCNc1cccc(OC)c1 + NC=O | exchange of groups with methane | 0.432 |
| COc1cccc(NCC=O)c1 + O[N+](=O)[O-] = COc1cccc(NCC=O)c1[N+](=O)[O-] + O | nitration of the aromatic ring with nitric acid | -1.081 |
| COc1cccc(NCC=O)c1 + O = COc1cccc(NCC(O)O)c1 | hydration of the carbonyl group | -0.357 |
| COc1cccc(NCCO)c1 + C = CCO + CNc1cccc(OC)c1 | exchange of groups with methane | 0.223 |
| COc1cccc(NCCO)c1 + O[N+](=O)[O-] = COc1ccc([N+](=O)[O-])c(NCCO)c1 + O | nitration of the aromatic ring with nitric acid | -1.446 |
| COc1cccc(NCN(C)C)c1 + O[N+](=O)[O-] = COc1cccc(NCN(C)C)c1[N+](=O)[O-] + O | nitration of the aromatic ring with nitric acid | -1.157 |
| COc1cccc(NCN(C)C)c1 + ClCl = COc1cc(NCN(C)C)ccc1Cl + Cl | chlorination of the aromatic ring | -1.173 |
| COc1cccc(NCN)c1 + ClCl = COc1cccc(NC(N)Cl)c1 + Cl | chlorination of a saturated carbon | -1.482 |
| COc1cccc(NCN)c1 + O[N+](=O)[O-] = COc1ccc([N+](=O)[O-])c(NCN)c1 + O | nitration of the aromatic ring with nitric acid | -1.473 |
| COc1cccc(NCNC(C)=O)c1 + O = CC(=O)O + COc1cccc(NCN)c1 | hydrolysis of the C(=O)-N bond | 0.276 |
| COc1cccc(NCNC(C)=O)c1 + O[N+](=O)[O-] = COc1cc(NCNC(C)=O)ccc1[N+](=O)[O-] + O | nitration of the aromatic ring with nitric acid | -1.138 |
| COc1cccc(NCOC(C)=O)c1 + C = CC + COc1cccc(NCOC=O)c1 | exchange of groups with methane | 0.457 |
| COc1cccc(NCOC(C)=O)c1 + O[N+](=O)[O-] = COc1cc(NCOC(C)=O)ccc1[N+](=O)[O-] + O | nitration of the aromatic ring with nitric acid | -1.126 |